**Calculated enthalpies of homolysis (gas phase, 298.15 K, ±2 kJ/mol)**

CC(=O)C[Si](C)(CNN)C1CCCNC1:

bond: radicals formed, enthalpy of homolysis (kJ/mol)
C-H: [CH2][Si](CNN)(CC(C)=O)C1CCCNC1 + [H], 422.3
C-H: CC(=O)C[Si](C)(CNN)C1C[CH]CNC1 + [H], 416.8
C-H: CC(=O)C[Si](C)(CNN)C1[CH]CCNC1 + [H], 411.9
C-H: [CH2]C(=O)C[Si](C)(CNN)C1CCCNC1 + [H], 404.1
C-H: CC(=O)[CH][Si](C)(CNN)C1CCCNC1 + [H], 401.4
N-H: CC(=O)C[Si](C)(CNN)C1CCC[N]C1 + [H], 394.3
C-H: CC(=O)C[Si](C)(CNN)[C]1CCCNC1 + [H], 393.1
C-Si: CC(=O)C[Si](CNN)C1CCCNC1 + [CH3], 385.2
C-H: CC(=O)C[Si](C)(CNN)C1CC[CH]NC1 + [H], 383.6
C-H: CC(=O)C[Si](C)(CNN)C1[CH]NCCC1 + [H], 381.7
C-Si: [CH2]C(C)=O + C[Si](CNN)C1CCCNC1, 374.0
C-Si: CC(=O)C[Si](C)CNN + [CH]1CCCNC1, 367.6
C-H: CC(=O)C[Si](C)([CH]NN)C1CCCNC1 + [H], 361.1
C-C: C[C]=O + [CH2][Si](C)(CNN)C1CCCNC1, 356.7
C-C: [CH3] + C[Si](C[C]=O)(CNN)C1CCCNC1, 355.6
N-H: CC(=O)C[Si](C)(CN[NH])C1CCCNC1 + [H], 343.3
C-Si: CC(=O)C[Si](C)C1CCCNC1 + [CH2]NN, 339.6
N-H: CC(=O)C[Si](C)(C[N]N)C1CCCNC1 + [H], 318.2
C-N: [CH2][Si](C)(CC(C)=O)C1CCCNC1 + [NH]N, 264.0
N-N: CC(=O)C[Si](C)(C[NH])C1CCCNC1 + [NH2], 253.0

NC(=O)c1nccc(C(F)(F)F)n1:

C-F: NC(=O)c1nccc([C](F)F)n1 + [F], 489.9
C-H: NC(=O)c1nc[c]c(C(F)(F)F)n1 + [H], 486.5
N-H: [NH]C(=O)c1nccc(C(F)(F)F)n1 + [H], 485.7
C-H: NC(=O)c1n[c]cc(C(F)(F)F)n1 + [H], 447.9
C-N: [NH2] + O=[C]c1nccc(C(F)(F)F)n1, 427.8
C-C: NC(=O)c1n[c]ccn1 + F[C](F)F, 424.2
C-C: N[C]=O + FC(F)(F)c1ccn[c]n1, 403.0

COC1COC(N)C1:

N-H: COC1COC([NH])C1 + [H], 432.1
C-H: COC1[CH]C(N)OC1 + [H], 425.5
C-H: [CH2]OC1COC(N)C1 + [H], 403.5
C-H: CO[C]1COC(N)C1 + [H], 403.2
C-H: COC1CO[C](N)C1 + [H], 399.2
C-H: COC1[CH]OC(N)C1 + [H], 389.3
C-N: COC1C[CH]OC1 + [NH2], 373.6
C-O: C[O] + NC1C[CH]CO1, 358.2
C-O: [CH3] + NC1CC([O])CO1, 348.8